**Acidities (computed, gas phase, 298.15 K, ±0.5 kcal/mol)**

**N#CCCCC(N)=O**

ion formed: atom | deprotonation enthalpy (kcal/mol)
N#CCCCC([NH-])=O: N | 352.0
N#CCC[CH-]C(N)=O: C | 363.5
N#C[CH-]CCC(N)=O: C | 364.6

**NC(=O)CC(=O)c1cccc(C(F)(F)F)c1**

NC(=O)[CH-]C(=O)c1cccc(C(F)(F)F)c1: C | 330.4
[NH-]C(=O)CC(=O)c1cccc(C(F)(F)F)c1: N | 347.4

**COC(=O)C=CCN**

COC(=O)C=CC[NH-]: N | 382.9

**C=NC(=O)CCN**

C=NC(=O)[CH-]CN: C | 356.5
C=NC(=O)CC[NH-]: N | 383.3

**C#Cc1ccncc1OC(C)=O**

[C-]#Cc1ccncc1OC(C)=O: C | 358.5
C#Cc1ccncc1OC([CH2-])=O: C | 359.5

**C=CCCC(N=O)NC(C)=O**

C=CCCC(N=O)[N-]C(C)=O: N | 348.8
C=CCCC(N=O)NC([CH2-])=O: C | 365.9

**O=C1NC(=O)C([N+](=O)[O-])N1**

O=c1[nH]c(=O)[c-]([N+](=O)[O-])[nH]1: C | 325.3
O=C1[N-]C(=O)C([N+](=O)[O-])N1: N | 325.3
O=C1[N-]C([N+](=O)[O-])C(=O)N1: N | 329.3